Conformers, computed (gas phase, atoms numbered as in the SMILES, hydrogens last, ±0.4 kJ/mol)

**CC(C)CC[C@H](Br)N(C)C**

{"conformer": "1", "shape": "C1-C2-C4-C5 -179°; C2-C4-C5-C6 56°; C4-C5-C6-Br7 -179°; C5-C6-N8-C9 54°", "delta_e_kj_per_mol": 0.00}
{"conformer": "2", "shape": "C1-C2-C4-C5 -174°; C2-C4-C5-C6 177°; C4-C5-C6-Br7 -72°; C5-C6-N8-C9 -173°", "delta_e_kj_per_mol": 1.61}
{"conformer": "3", "shape": "C1-C2-C4-C5 -61°; C2-C4-C5-C6 178°; C4-C5-C6-Br7 -177°; C5-C6-N8-C9 -173°", "delta_e_kj_per_mol": 3.13}
{"conformer": "4", "shape": "C1-C2-C4-C5 -61°; C2-C4-C5-C6 -177°; C4-C5-C6-Br7 -72°; C5-C6-N8-C9 -173°", "delta_e_kj_per_mol": 4.74}
{"conformer": "5", "shape": "C1-C2-C4-C5 171°; C2-C4-C5-C6 -82°; C4-C5-C6-Br7 -169°; C5-C6-N8-C9 -170°", "delta_e_kj_per_mol": 5.66}

**CC(C)CC[C@H](Br)Oc1ccccc1**

{"conformer": "1", "shape": "C1-C2-C4-C5 56°; C2-C4-C5-C6 54°; C4-C5-C6-Br7 -180°; C5-C6-O8-C9 -160°; C6-O8-C9-C10 -9°", "delta_e_kj_per_mol": 0.00}
{"conformer": "2", "shape": "C1-C2-C4-C5 -57°; C2-C4-C5-C6 -54°; C4-C5-C6-Br7 -61°; C5-C6-O8-C9 -163°; C6-O8-C9-C10 -6°", "delta_e_kj_per_mol": 0.90}
{"conformer": "3", "shape": "C1-C2-C4-C5 -63°; C2-C4-C5-C6 -171°; C4-C5-C6-Br7 -66°; C5-C6-O8-C9 -164°; C6-O8-C9-C10 175°", "delta_e_kj_per_mol": 1.59}
{"conformer": "4", "shape": "C1-C2-C4-C5 -58°; C2-C4-C5-C6 -64°; C4-C5-C6-Br7 -162°; C5-C6-O8-C9 -157°; C6-O8-C9-C10 -13°", "delta_e_kj_per_mol": 3.13}
{"conformer": "5", "shape": "C1-C2-C4-C5 61°; C2-C4-C5-C6 178°; C4-C5-C6-Br7 -175°; C5-C6-O8-C9 -161°; C6-O8-C9-C10 171°", "delta_e_kj_per_mol": 3.52}

**CC(C)CC[C@H](Br)[S@](C)=O**

{"conformer": "1", "shape": "C1-C2-C4-C5 61°; C2-C4-C5-C6 175°; C4-C5-C6-Br7 -74°; C5-C6-S8-C9 56°", "delta_e_kj_per_mol": 0.00}
{"conformer": "2", "shape": "C1-C2-C4-C5 -64°; C2-C4-C5-C6 180°; C4-C5-C6-Br7 -74°; C5-C6-S8-C9 56°", "delta_e_kj_per_mol": 2.92}
{"conformer": "3", "shape": "C1-C2-C4-C5 -57°; C2-C4-C5-C6 -54°; C4-C5-C6-Br7 -61°; C5-C6-S8-C9 178°", "delta_e_kj_per_mol": 3.91}
{"conformer": "4", "shape": "C1-C2-C4-C5 173°; C2-C4-C5-C6 -173°; C4-C5-C6-Br7 -65°; C5-C6-S8-C9 179°", "delta_e_kj_per_mol": 5.01}
{"conformer": "5", "shape": "C1-C2-C4-C5 56°; C2-C4-C5-C6 55°; C4-C5-C6-Br7 -178°; C5-C6-S8-C9 47°", "delta_e_kj_per_mol": 5.56}

**CC(C)CC[C@H](Br)[S@@](C)=O**

{"conformer": "1", "shape": "C1-C2-C4-C5 -56°; C2-C4-C5-C6 -55°; C4-C5-C6-Br7 -65°; C5-C6-S8-C9 -168°", "delta_e_kj_per_mol": 0.00}
{"conformer": "2", "shape": "C1-C2-C4-C5 -64°; C2-C4-C5-C6 -173°; C4-C5-C6-Br7 -69°; C5-C6-S8-C9 -167°", "delta_e_kj_per_mol": 1.00}
{"conformer": "3", "shape": "C1-C2-C4-C5 63°; C2-C4-C5-C6 175°; C4-C5-C6-Br7 61°; C5-C6-S8-C9 -163°", "delta_e_kj_per_mol": 2.07}
{"conformer": "4", "shape": "C1-C2-C4-C5 179°; C2-C4-C5-C6 52°; C4-C5-C6-Br7 -172°; C5-C6-S8-C9 -172°", "delta_e_kj_per_mol": 7.16}
{"conformer": "5", "shape": "C1-C2-C4-C5 -62°; C2-C4-C5-C6 -177°; C4-C5-C6-Br7 -159°; C5-C6-S8-C9 -167°", "delta_e_kj_per_mol": 7.28}